Electron affinities of radicals (calculated, gas phase, 298.15 K, from a machine-learned potential, ±0.6 kcal/mol)

radical: anion; electron affinity (kcal/mol)
- C1=N[N]C2=C1CCCC2: c1n[n-]c2c1CCCC2; 62.7
- CSc1ccc2ccc([NH])cc2n1: CSc1ccc2ccc([NH-])cc2n1; 50.1
- [CH2]C(=O)OC1CCC(S(C)(=O)=O)CC1: [CH2-]C(=O)OC1CCC(S(C)(=O)=O)CC1; 47.8
- CC(=O)OC1CC[C](S(C)(=O)=O)CC1: CC(=O)OC1CC[C-](S(C)(=O)=O)CC1; 46.7
- [CH2]S(=O)(=O)C1CCC(OC(C)=O)CC1: [CH2-]S(=O)(=O)C1CCC(OC(C)=O)CC1; 55.3
- [O]B(O)OCF: [O-]B(O)OCF; 83.3
- [NH]CC=Cc1cccc(C=O)c1: [NH-]CC=Cc1cccc(C=O)c1; 32.5